## Enthalpies of isomers, computed (isolated molecules, 298.15 K)

### C3H5BFNO2 (±0.008 eV)

isomer	ΔH relative to the lowest isomer listed (eV)
OB(O)/N=C/C=C/F	0.000
OB(O)/N=C/C=C\F	0.031
OB(O)/N=C\C=C\F	0.048
OB(O)/N=C\C=C/F	0.071

### C7H14NP (±0.008 eV)

isomer	ΔH relative to the lowest isomer listed (eV)
CP(C)[N@@]1C[C@H]1C1CC1	0.000
CP(C)[N@@]1C[C@@H]1C1CC1	0.000

### C9H15F (±0.009 eV)

isomer	ΔH relative to the lowest isomer listed (eV)
CC(C)(C)[C@@H]1C[C@H]1/C=C\F	0.000
CC(C)(C)[C@@H]1C[C@H]1/C=C/F	0.066
CC(C)(C)[C@@H]1C[C@@H]1/C=C\F	0.142
CC(C)(C)[C@@H]1C[C@@H]1/C=C/F	0.181

### C13H14O (±0.01 eV)

isomer	ΔH relative to the lowest isomer listed (eV)
CO/C=C/C=C/C=C/c1ccccc1	0.000
CO/C=C/C=C\C=C\c1ccccc1	0.050
CO/C=C/C=C/C=C\c1ccccc1	0.099
CO/C=C/C=C\C=C/c1ccccc1	0.155

### C11H12F2 (±0.01 eV)

isomer	ΔH relative to the lowest isomer listed (eV)
Fc1ccc([C@@H]2CC[C@H](F)C2)cc1	0.000
Fc1ccc([C@@H]2CC[C@@H](F)C2)cc1	0.015

### C11H11FOS (±0.01 eV)

isomer	ΔH relative to the lowest isomer listed (eV)
O=C1[C@H](S)CC[C@@H]1c1ccc(F)cc1	0.000
O=C1[C@@H](S)CC[C@@H]1c1ccc(F)cc1	0.044

### C8H12BrNO2 (±0.02 eV)

isomer	ΔH relative to the lowest isomer listed (eV)
CC(C)(C)[C@@H]1C(=O)NC(=O)[C@H]1Br	0.000
CC(=O)N[C@@H]1C[C@@H](Br)CCC1=O	0.270
CC(=O)N[C@@H]1CCC(=O)[C@@H](Br)C1	0.464
C=CCNC(=O)[C@@H](Br)CC(C)=O	1.289

### C11H10ClNO2 (±0.011 eV)

isomer	ΔH relative to the lowest isomer listed (eV)
O=[N+]([O-])/C=C(/c1ccc(Cl)cc1)C1CC1	0.000
O=[N+]([O-])/C=C(\c1ccc(Cl)cc1)C1CC1	0.004